# Vibrations, calculated (isolated molecules, harmonic)

## CC(=O)N/C=N/C(=O)CS(C)(=O)=O, C6H10N2O4S

Vibrational wavenumbers, cm⁻¹: 20, 33, 47, 68, 90, 102, 144, 168, 198, 228, 253, 269, 287, 333, 366, 445, 452, 487, 504, 580, 618, 649, 659, 699, 742, 825, 891, 929, 982, 988, 992, 1011, 1035, 1064, 1101, 1188, 1221, 1229, 1265, 1307, 1357, 1365, 1382, 1405, 1444, 1459, 1468, 1475, 1492, 1520, 1685, 1748, 1806, 3054, 3064, 3092, 3126, 3163, 3166, 3172, 3181, 3181, 3618
Zero-point energy: 454 kJ/mol
Entropy at 298.15 K (vibrations below 60 cm^-1 counted as 60): 508.9 J/(mol K)
Rotational constants (GHz): 1.559, 0.303, 0.291

## Cc1nccc(CO)n1, C6H8N2O

Vibrational wavenumbers, cm⁻¹: 8, 51, 174, 193, 197, 377, 409, 444, 468, 560, 589, 624, 755, 766, 839, 953, 1004, 1012, 1031, 1037, 1072, 1117, 1130, 1203, 1261, 1268, 1316, 1337, 1396, 1442, 1466, 1481, 1491, 1501, 1514, 1616, 1631, 3013, 3042, 3055, 3130, 3168, 3180, 3208, 3694
Zero-point energy: 360 kJ/mol
Entropy at 298.15 K (vibrations below 60 cm^-1 counted as 60): 382.6 J/(mol K)
Rotational constants (GHz): 2.792, 1.380, 0.934

## CC(=O)C[P@](c1ncncc1NN)[C@H](N)OC[C@H]1CS[C@@H](C)N1, C13H23N6O2PS

Vibrational wavenumbers, cm⁻¹: 17, 20, 32, 45, 53, 72, 73, 81, 101, 104, 118, 138, 146, 154, 174, 190, 205, 228, 243, 258, 272, 281, 290, 321, 335, 343, 348, 368, 392, 422, 452, 467, 478, 484, 505, 534, 554, 577, 584, 596, 634, 638, 652, 708, 718, 744, 781, 783, 790, 845, 853, 854, 856, 891, 901, 909, 933, 935, 963, 966, 984, 1007, 1014, 1043, 1056, 1103, 1112, 1124, 1127, 1154, 1159, 1175, 1181, 1185, 1189, 1204, 1218, 1218, 1249, 1262, 1267, 1288, 1294, 1301, 1327, 1332, 1359, 1366, 1388, 1396, 1400, 1420, 1429, 1431, 1436, 1452, 1471, 1477, 1487, 1487, 1498, 1503, 1510, 1536, 1596, 1618, 1640, 1694, 1760, 3014, 3040, 3042, 3042, 3044, 3050, 3063, 3075, 3104, 3115, 3121, 3121, 3129, 3132, 3165, 3178, 3193, 3454, 3485, 3504, 3519, 3560, 3608
Zero-point energy: 993 kJ/mol
Entropy at 298.15 K (vibrations below 60 cm^-1 counted as 60): 702.4 J/(mol K)
Rotational constants (GHz): 0.381, 0.128, 0.104